## Electron affinities of radicals (calculated, gas phase, 298.15 K, machine-learned potential, ±0.5 kcal/mol)

| radical | anion | electron affinity (kcal/mol) |
| --- | --- | --- |
| O=C(O)[CH]C1=CC1C1CO1 | O=C(O)[CH-]C1=CC1C1CO1 | 52.0 |
| [O]C(=O)CC1=CC1C1CO1 | O=C([O-])CC1=CC1C1CO1 | 88.3 |